Bond strengths, computed (gas phase, 298.15 K, ±0.6 kcal/mol):

C[N+](C)([O-])CCc1ccc(C#N)cc1

{"bond": "C-C", "radicals_formed": "[CH2][N+](C)(C)[O-] + [CH2]c1ccc(C#N)cc1", "bond_dissociation_enthalpy_kcal_per_mol": 78.1}
{"bond": "C-C", "radicals_formed": "[CH2]C[N+](C)(C)[O-] + N#Cc1cc[c]cc1", "bond_dissociation_enthalpy_kcal_per_mol": 103.6}
{"bond": "C-C", "radicals_formed": "C[N+](C)([O-])CCc1cc[c]cc1 + [C]#N", "bond_dissociation_enthalpy_kcal_per_mol": 134.2}
{"bond": "C-H", "radicals_formed": "[CH2][N+](C)([O-])CCc1ccc(C#N)cc1 + hydrogen atom ([H])", "bond_dissociation_enthalpy_kcal_per_mol": 102.0}
{"bond": "C-H", "radicals_formed": "C[N+](C)([O-])[CH]Cc1ccc(C#N)cc1 + hydrogen atom ([H])", "bond_dissociation_enthalpy_kcal_per_mol": 100.6}
{"bond": "C-H", "radicals_formed": "C[N+](C)([O-])C[CH]c1ccc(C#N)cc1 + hydrogen atom ([H])", "bond_dissociation_enthalpy_kcal_per_mol": 87.1}
{"bond": "C-H", "radicals_formed": "C[N+](C)([O-])CCc1[c]cc(C#N)cc1 + hydrogen atom ([H])", "bond_dissociation_enthalpy_kcal_per_mol": 113.1}
{"bond": "C-H", "radicals_formed": "C[N+](C)([O-])CCc1c[c]c(C#N)cc1 + hydrogen atom ([H])", "bond_dissociation_enthalpy_kcal_per_mol": 114.3}

C[N+](C)([O-])CCc1ccc(C(F)(F)F)cc1

{"bond": "C-C", "radicals_formed": "[CH2][N+](C)(C)[O-] + [CH2]c1ccc(C(F)(F)F)cc1", "bond_dissociation_enthalpy_kcal_per_mol": 78.8}
{"bond": "C-C", "radicals_formed": "[CH2]C[N+](C)(C)[O-] + FC(F)(F)c1cc[c]cc1", "bond_dissociation_enthalpy_kcal_per_mol": 103.5}
{"bond": "C-C", "radicals_formed": "C[N+](C)([O-])CCc1cc[c]cc1 + F[C](F)F", "bond_dissociation_enthalpy_kcal_per_mol": 111.0}
{"bond": "C-F", "radicals_formed": "C[N+](C)([O-])CCc1ccc([C](F)F)cc1 + fluorine atom ([F])", "bond_dissociation_enthalpy_kcal_per_mol": 119.5}
{"bond": "C-H", "radicals_formed": "[CH2][N+](C)([O-])CCc1ccc(C(F)(F)F)cc1 + hydrogen atom ([H])", "bond_dissociation_enthalpy_kcal_per_mol": 102.0}
{"bond": "C-H", "radicals_formed": "C[N+](C)([O-])[CH]Cc1ccc(C(F)(F)F)cc1 + hydrogen atom ([H])", "bond_dissociation_enthalpy_kcal_per_mol": 99.3}
{"bond": "C-H", "radicals_formed": "C[N+](C)([O-])C[CH]c1ccc(C(F)(F)F)cc1 + hydrogen atom ([H])", "bond_dissociation_enthalpy_kcal_per_mol": 88.0}
{"bond": "C-H", "radicals_formed": "C[N+](C)([O-])CCc1[c]cc(C(F)(F)F)cc1 + hydrogen atom ([H])", "bond_dissociation_enthalpy_kcal_per_mol": 113.1}
{"bond": "C-H", "radicals_formed": "C[N+](C)([O-])CCc1c[c]c(C(F)(F)F)cc1 + hydrogen atom ([H])", "bond_dissociation_enthalpy_kcal_per_mol": 114.1}

C[N+](C)([O-])CCc1ccc(F)cc1

{"bond": "C-C", "radicals_formed": "[CH2][N+](C)(C)[O-] + [CH2]c1ccc(F)cc1", "bond_dissociation_enthalpy_kcal_per_mol": 78.8}
{"bond": "C-C", "radicals_formed": "[CH2]C[N+](C)(C)[O-] + Fc1cc[c]cc1", "bond_dissociation_enthalpy_kcal_per_mol": 103.6}
{"bond": "C-F", "radicals_formed": "C[N+](C)([O-])CCc1cc[c]cc1 + fluorine atom ([F])", "bond_dissociation_enthalpy_kcal_per_mol": 126.6}
{"bond": "C-H", "radicals_formed": "[CH2][N+](C)([O-])CCc1ccc(F)cc1 + hydrogen atom ([H])", "bond_dissociation_enthalpy_kcal_per_mol": 102.6}
{"bond": "C-H", "radicals_formed": "C[N+](C)([O-])[CH]Cc1ccc(F)cc1 + hydrogen atom ([H])", "bond_dissociation_enthalpy_kcal_per_mol": 100.0}
{"bond": "C-H", "radicals_formed": "C[N+](C)([O-])C[CH]c1ccc(F)cc1 + hydrogen atom ([H])", "bond_dissociation_enthalpy_kcal_per_mol": 87.8}
{"bond": "C-H", "radicals_formed": "C[N+](C)([O-])CCc1[c]cc(F)cc1 + hydrogen atom ([H])", "bond_dissociation_enthalpy_kcal_per_mol": 112.7}
{"bond": "C-H", "radicals_formed": "C[N+](C)([O-])CCc1c[c]c(F)cc1 + hydrogen atom ([H])", "bond_dissociation_enthalpy_kcal_per_mol": 115.0}

C[N+](C)([O-])CCc1ccc(N)cc1

{"bond": "C-C", "radicals_formed": "[CH2][N+](C)(C)[O-] + [CH2]c1ccc(N)cc1", "bond_dissociation_enthalpy_kcal_per_mol": 77.9}
{"bond": "C-C", "radicals_formed": "[CH2]C[N+](C)(C)[O-] + Nc1cc[c]cc1", "bond_dissociation_enthalpy_kcal_per_mol": 103.6}
{"bond": "C-N", "radicals_formed": "C[N+](C)([O-])CCc1cc[c]cc1 + amino radical ([NH2])", "bond_dissociation_enthalpy_kcal_per_mol": 104.0}
{"bond": "C-H", "radicals_formed": "[CH2][N+](C)([O-])CCc1ccc(N)cc1 + hydrogen atom ([H])", "bond_dissociation_enthalpy_kcal_per_mol": 101.7}
{"bond": "C-H", "radicals_formed": "C[N+](C)([O-])[CH]Cc1ccc(N)cc1 + hydrogen atom ([H])", "bond_dissociation_enthalpy_kcal_per_mol": 99.8}
{"bond": "C-H", "radicals_formed": "C[N+](C)([O-])C[CH]c1ccc(N)cc1 + hydrogen atom ([H])", "bond_dissociation_enthalpy_kcal_per_mol": 86.5}
{"bond": "C-H", "radicals_formed": "C[N+](C)([O-])CCc1[c]cc(N)cc1 + hydrogen atom ([H])", "bond_dissociation_enthalpy_kcal_per_mol": 112.3}
{"bond": "C-H", "radicals_formed": "C[N+](C)([O-])CCc1c[c]c(N)cc1 + hydrogen atom ([H])", "bond_dissociation_enthalpy_kcal_per_mol": 113.1}
{"bond": "N-H", "radicals_formed": "C[N+](C)([O-])CCc1ccc([NH])cc1 + hydrogen atom ([H])", "bond_dissociation_enthalpy_kcal_per_mol": 90.3}

C[N+](C)([O-])CCc1ccc([N+](=O)[O-])cc1

{"bond": "C-C", "radicals_formed": "[CH2][N+](C)(C)[O-] + [CH2]c1ccc([N+](=O)[O-])cc1", "bond_dissociation_enthalpy_kcal_per_mol": 78.2}
{"bond": "C-C", "radicals_formed": "[CH2]C[N+](C)(C)[O-] + O=[N+]([O-])c1cc[c]cc1", "bond_dissociation_enthalpy_kcal_per_mol": 103.9}
{"bond": "C-H", "radicals_formed": "[CH2][N+](C)([O-])CCc1ccc([N+](=O)[O-])cc1 + hydrogen atom ([H])", "bond_dissociation_enthalpy_kcal_per_mol": 102.0}
{"bond": "C-H", "radicals_formed": "C[N+](C)([O-])[CH]Cc1ccc([N+](=O)[O-])cc1 + hydrogen atom ([H])", "bond_dissociation_enthalpy_kcal_per_mol": 99.2}
{"bond": "C-H", "radicals_formed": "C[N+](C)([O-])C[CH]c1ccc([N+](=O)[O-])cc1 + hydrogen atom ([H])", "bond_dissociation_enthalpy_kcal_per_mol": 87.6}
{"bond": "C-H", "radicals_formed": "C[N+](C)([O-])CCc1[c]cc([N+](=O)[O-])cc1 + hydrogen atom ([H])", "bond_dissociation_enthalpy_kcal_per_mol": 113.2}
{"bond": "C-H", "radicals_formed": "C[N+](C)([O-])CCc1c[c]c([N+](=O)[O-])cc1 + hydrogen atom ([H])", "bond_dissociation_enthalpy_kcal_per_mol": 115.4}
{"bond": "C-N", "radicals_formed": "C[N+](C)([O-])CCc1cc[c]cc1 + O=[N+][O-]", "bond_dissociation_enthalpy_kcal_per_mol": 74.1}

C[N+](C)([O-])CCc1ccccc1

{"bond": "C-C", "radicals_formed": "[CH2][N+](C)(C)[O-] + benzyl radical ([CH2]c1ccccc1)", "bond_dissociation_enthalpy_kcal_per_mol": 78.8}
{"bond": "C-C", "radicals_formed": "[CH2]C[N+](C)(C)[O-] + phenyl radical ([c]1ccccc1)", "bond_dissociation_enthalpy_kcal_per_mol": 102.8}
{"bond": "C-H", "radicals_formed": "[CH2][N+](C)([O-])CCc1ccccc1 + hydrogen atom ([H])", "bond_dissociation_enthalpy_kcal_per_mol": 101.8}
{"bond": "C-H", "radicals_formed": "C[N+](C)([O-])[CH]Cc1ccccc1 + hydrogen atom ([H])", "bond_dissociation_enthalpy_kcal_per_mol": 100.1}
{"bond": "C-H", "radicals_formed": "C[N+](C)([O-])C[CH]c1ccccc1 + hydrogen atom ([H])", "bond_dissociation_enthalpy_kcal_per_mol": 88.2}
{"bond": "C-H", "radicals_formed": "C[N+](C)([O-])CCc1[c]cccc1 + hydrogen atom ([H])", "bond_dissociation_enthalpy_kcal_per_mol": 112.4}
{"bond": "C-H", "radicals_formed": "C[N+](C)([O-])CCc1c[c]ccc1 + hydrogen atom ([H])", "bond_dissociation_enthalpy_kcal_per_mol": 112.5}
{"bond": "C-H", "radicals_formed": "C[N+](C)([O-])CCc1cc[c]cc1 + hydrogen atom ([H])", "bond_dissociation_enthalpy_kcal_per_mol": 112.9}

dihydroxyborylacetylene (C#CB(O)O)

{"bond": "C-B", "radicals_formed": "[C]#C + O[B]O", "bond_dissociation_enthalpy_kcal_per_mol": 143.9}
{"bond": "B-O", "radicals_formed": "C#C[B]O + hydroxyl radical ([OH])", "bond_dissociation_enthalpy_kcal_per_mol": 147.9}
{"bond": "C-H", "radicals_formed": "[C]#CB(O)O + hydrogen atom ([H])", "bond_dissociation_enthalpy_kcal_per_mol": 132.2}
{"bond": "O-H", "radicals_formed": "C#CB([O])O + hydrogen atom ([H])", "bond_dissociation_enthalpy_kcal_per_mol": 117.1}